**Tautomeric equilibria (computed, gas phase, 298.15 K, ±0.3 to 0.8 kcal/mol)**

{"tautomer_a": "CC=C1NC(C#N)=CC=C1S(=O)(=O)C1CCCC1", "tautomer_b": "CCc1nc(C#N)ccc1S(=O)(=O)C1CCCC1", "delta_h_a_to_b_kcal_per_mol": -19.4, "delta_g_a_to_b_kcal_per_mol": -18.6, "b_at_equilibrium": ">99"}
{"tautomer_a": "C=C(O)C(Cc1ccc(OC)cc1)=C(O)O", "tautomer_b": "COc1ccc(CC(C(C)=O)C(=O)O)cc1", "delta_h_a_to_b_kcal_per_mol": -28.7, "delta_g_a_to_b_kcal_per_mol": -28.9, "b_at_equilibrium": ">99"}
{"tautomer_a": "COc1ccc(CC(C(C)=O)=C(O)O)cc1", "tautomer_b": "COc1ccc(CC(C(C)=O)C(=O)O)cc1", "delta_h_a_to_b_kcal_per_mol": -5.8, "delta_g_a_to_b_kcal_per_mol": -6.3, "b_at_equilibrium": ">99"}
{"tautomer_a": "C=C(O)C(Cc1ccc(OC)cc1)C(=O)O", "tautomer_b": "COc1ccc(CC(C(C)=O)C(=O)O)cc1", "delta_h_a_to_b_kcal_per_mol": -10.6, "delta_g_a_to_b_kcal_per_mol": -10.7, "b_at_equilibrium": ">99"}
{"tautomer_a": "COc1ccc(CC(C(=O)O)=C(C)O)cc1", "tautomer_b": "COc1ccc(CC(C(C)=O)C(=O)O)cc1", "delta_h_a_to_b_kcal_per_mol": 0.0, "delta_g_a_to_b_kcal_per_mol": -0.2, "b_at_equilibrium": 60}
{"tautomer_a": "N=C(Cc1ccccc1)C(O)NCCO", "tautomer_b": "NC(Cc1ccccc1)C(=O)NCCO", "delta_h_a_to_b_kcal_per_mol": -21.6, "delta_g_a_to_b_kcal_per_mol": -22.2, "b_at_equilibrium": ">99"}
{"tautomer_a": "NC(=Cc1ccccc1)C(O)NCCO", "tautomer_b": "NC(Cc1ccccc1)C(=O)NCCO", "delta_h_a_to_b_kcal_per_mol": -24.7, "delta_g_a_to_b_kcal_per_mol": -24.4, "b_at_equilibrium": ">99"}
{"tautomer_a": "NC(Cc1ccccc1)=C(O)NCCO", "tautomer_b": "NC(Cc1ccccc1)C(=O)NCCO", "delta_h_a_to_b_kcal_per_mol": -26.8, "delta_g_a_to_b_kcal_per_mol": -26.4, "b_at_equilibrium": ">99"}
{"tautomer_a": "NC(Cc1ccccc1)C(O)=NCCO", "tautomer_b": "NC(Cc1ccccc1)C(=O)NCCO", "delta_h_a_to_b_kcal_per_mol": -13.7, "delta_g_a_to_b_kcal_per_mol": -14.5, "b_at_equilibrium": ">99"}
{"tautomer_a": "[SiH3]C1=CCNN1", "tautomer_b": "[SiH3]C1=NNCC1", "delta_h_a_to_b_kcal_per_mol": -12.9, "delta_g_a_to_b_kcal_per_mol": -13.0, "b_at_equilibrium": ">99"}